Computed vibrations (isolated molecules, harmonic)

C=CO[C@H](C#N)/C=C/NC(C)=O, C8H10N2O2

Harmonic vibrations (cm^-1): 22, 36, 54, 64, 107, 114, 142, 180, 214, 246, 275, 334, 348, 432, 494, 513, 544, 575, 616, 648, 665, 707, 829, 849, 919, 960, 982, 989, 996, 1007, 1030, 1058, 1174, 1210, 1225, 1244, 1290, 1313, 1341, 1357, 1371, 1408, 1451, 1477, 1496, 1536, 1681, 1733, 1780, 2287, 3043, 3057, 3135, 3165, 3182, 3182, 3211, 3221, 3275, 3647
Zero-point energy: 107.9 kcal/mol
Entropy at 298.15 K (vibrations below 60 cm^-1 counted as 60): 485.7 J/(mol K)
Rotational constants (GHz): 2.074, 0.349, 0.327

OC[C@@H]1C=C[C@@H](O)C=C1, C7H10O2

Harmonic vibrations (cm^-1): 47, 123, 151, 229, 298, 330, 349, 388, 475, 478, 513, 576, 712, 756, 764, 858, 897, 931, 941, 997, 998, 1016, 1056, 1066, 1116, 1126, 1178, 1207, 1216, 1248, 1272, 1358, 1371, 1396, 1409, 1421, 1429, 1451, 1516, 1683, 1727, 3001, 3012, 3049, 3097, 3147, 3156, 3178, 3183, 3804, 3815
Zero-point energy: 100.8 kcal/mol
Entropy at 298.15 K (vibrations below 60 cm^-1 counted as 60): 380.4 J/(mol K)
Rotational constants (GHz): 3.304, 1.126, 1.037

O=C(Nc1ccccc1)N[C@H]1CC[C@H]2CCCCC[C@H]2[C@H]2CC[C@@H]21, C21H30N2O

Harmonic vibrations (cm^-1): 17, 18, 32, 56, 61, 66, 90, 135, 154, 166, 182, 228, 235, 238, 248, 266, 293, 310, 320, 344, 347, 362, 376, 402, 410, 413, 464, 485, 491, 500, 513, 532, 562, 594, 624, 650, 664, 702, 724, 763, 767, 775, 802, 813, 825, 842, 843, 853, 862, 881, 905, 915, 928, 938, 954, 961, 980, 982, 1000, 1004, 1010, 1014, 1026, 1035, 1048, 1058, 1068, 1086, 1105, 1108, 1110, 1112, 1136, 1141, 1160, 1165, 1172, 1183, 1186, 1200, 1216, 1222, 1223, 1229, 1244, 1256, 1263, 1269, 1276, 1279, 1285, 1299, 1308, 1325, 1334, 1341, 1345, 1354, 1358, 1362, 1372, 1379, 1383, 1392, 1396, 1400, 1402, 1409, 1411, 1421, 1471, 1482, 1488, 1489, 1492, 1493, 1496, 1502, 1509, 1510, 1525, 1537, 1572, 1644, 1654, 1762, 2985, 3006, 3009, 3011, 3012, 3012, 3018, 3020, 3024, 3027, 3033, 3058, 3060, 3061, 3061, 3064, 3067, 3069, 3069, 3074, 3082, 3117, 3132, 3161, 3186, 3195, 3210, 3257, 3602, 3634
Zero-point energy: 302.6 kcal/mol
Entropy at 298.15 K (vibrations below 60 cm^-1 counted as 60): 635.1 J/(mol K)
Rotational constants (GHz): 0.632, 0.087, 0.084

O=C(Nc1ccccc1)N[C@H]1CC[C@H]2CCCCC[C@H]2[C@@H]2CC[C@@H]21, C21H30N2O

Harmonic vibrations (cm^-1): 13, 22, 31, 53, 74, 81, 86, 98, 127, 137, 177, 218, 223, 245, 262, 271, 293, 316, 336, 369, 374, 383, 392, 404, 412, 420, 431, 462, 479, 492, 511, 565, 579, 619, 624, 646, 680, 704, 724, 754, 766, 778, 790, 814, 837, 843, 852, 853, 869, 883, 894, 922, 927, 934, 962, 968, 972, 984, 988, 1003, 1004, 1012, 1020, 1036, 1044, 1050, 1058, 1083, 1096, 1099, 1105, 1114, 1121, 1138, 1149, 1164, 1173, 1187, 1196, 1203, 1221, 1226, 1232, 1251, 1253, 1258, 1269, 1274, 1279, 1288, 1291, 1296, 1300, 1317, 1322, 1329, 1340, 1348, 1357, 1364, 1373, 1379, 1390, 1392, 1399, 1402, 1405, 1412, 1416, 1425, 1439, 1484, 1484, 1488, 1492, 1494, 1497, 1503, 1505, 1507, 1508, 1538, 1552, 1635, 1654, 1751, 2997, 3000, 3010, 3019, 3019, 3020, 3020, 3023, 3024, 3025, 3041, 3054, 3054, 3058, 3059, 3061, 3063, 3068, 3069, 3077, 3086, 3108, 3124, 3180, 3186, 3196, 3202, 3212, 3627, 3627
Zero-point energy: 302.5 kcal/mol
Entropy at 298.15 K (vibrations below 60 cm^-1 counted as 60): 634.9 J/(mol K)
Rotational constants (GHz): 0.528, 0.110, 0.106

CC(C)(C)C/C=C\F, C7H13F

Harmonic vibrations (cm^-1): 38, 73, 204, 207, 236, 273, 285, 326, 340, 396, 409, 412, 551, 667, 746, 795, 911, 932, 938, 951, 954, 961, 993, 1046, 1059, 1112, 1205, 1240, 1271, 1284, 1330, 1347, 1401, 1403, 1417, 1430, 1486, 1487, 1492, 1494, 1512, 1514, 1524, 1724, 3022, 3024, 3027, 3031, 3087, 3097, 3100, 3101, 3105, 3107, 3111, 3185, 3228
Zero-point energy: 116.7 kcal/mol
Entropy at 298.15 K (vibrations below 60 cm^-1 counted as 60): 395.4 J/(mol K)
Rotational constants (GHz): 3.440, 1.174, 1.097